**Conformers of COC(=O)C/C(O)=C\CC(C)=O (computed, gas phase, atoms numbered as in the SMILES, hydrogens last, machine-learned potential, ±0.4 kJ/mol)**

conformer  shape                                                                                                                     energy above the lowest (kJ/mol)
1          C1-O2-C3-O4 0°; O2-C3-C5-C6 152°; C3-C5-C6-O7 48°; C5-C6-O7-H18 -31°; C6-C8-C9-C10 77°; hydrogen bond O7-H···O4 1.86 Å    0.0
2          C1-O2-C3-O4 -1°; O2-C3-C5-C6 138°; C3-C5-C6-O7 49°; C5-C6-O7-H18 -24°; C6-C8-C9-C10 -74°; hydrogen bond O7-H···O4 1.87 Å  0.2
3          C1-O2-C3-O4 2°; O2-C3-C5-C6 144°; C3-C5-C6-O7 59°; C5-C6-O7-H18 -36°; C6-C8-C9-C10 70°; hydrogen bond O7-H···O4 1.94 Å    3.0
4          C1-O2-C3-O4 1°; O2-C3-C5-C6 147°; C3-C5-C6-O7 56°; C5-C6-O7-H18 -35°; C6-C8-C9-C10 81°; hydrogen bond O7-H···O4 1.91 Å    5.0